Conformers, calculated (isolated molecules, atoms numbered as in the SMILES, hydrogens last, machine-learned potential, ±0.4 kJ/mol)

**O=C(c1ccccc1)[C@H]1CC[C@@H](S(=O)(=O)N[C@@H]2N[C@H](F)[C@@H]2Br)CC1**

conformer  shape                                                                                                                                           energy above the lowest (kJ/mol)
1          O1-C2-C3-C4 164°; O1-C2-C9-C10 -10°; C11-C12-S13-O14 69°; C12-S13-N16-C17 -114°; S13-N16-C17-N18 -86°; C2 on C9 axial; S13 on C12 equatorial    0.00
2          O1-C2-C3-C4 160°; O1-C2-C9-C10 -7°; C11-C12-S13-O14 -173°; C12-S13-N16-C17 -104°; S13-N16-C17-N18 -112°; C2 on C9 axial; S13 on C12 equatorial  0.65
3          O1-C2-C3-C4 -177°; O1-C2-C9-C10 -25°; C11-C12-S13-O14 174°; C12-S13-N16-C17 -90°; S13-N16-C17-N18 -133°                                         13.90
4          O1-C2-C3-C4 -180°; O1-C2-C9-C10 -24°; C11-C12-S13-O14 51°; C12-S13-N16-C17 -108°; S13-N16-C17-N18 -100°                                         19.13
5          O1-C2-C3-C4 179°; O1-C2-C9-C10 -101°; C11-C12-S13-O14 -171°; C12-S13-N16-C17 -103°; S13-N16-C17-N18 -88°                                        21.00

**O=C(c1ccccc1)[C@H]1CC[C@@H](S(=O)(=O)N[C@@H]2N[C@H](F)[C@H]2Br)CC1**

conformer  shape                                                                                                                                             energy above the lowest (kJ/mol)
1          O1-C2-C3-C4 -164°; O1-C2-C9-C10 -114°; C11-C12-S13-O14 -51°; C12-S13-N16-C17 -103°; S13-N16-C17-N18 -111°; C2 on C9 axial; S13 on C12 equatorial  0.00
2          O1-C2-C3-C4 161°; O1-C2-C9-C10 -8°; C11-C12-S13-O14 -176°; C12-S13-N16-C17 -102°; S13-N16-C17-N18 -89°; C2 on C9 axial; S13 on C12 equatorial     9.71
3          O1-C2-C3-C4 9°; O1-C2-C9-C10 -106°; C11-C12-S13-O14 173°; C12-S13-N16-C17 -103°; S13-N16-C17-N18 -100°                                            26.37
4          O1-C2-C3-C4 -175°; O1-C2-C9-C10 -25°; C11-C12-S13-O14 -67°; C12-S13-N16-C17 -106°; S13-N16-C17-N18 -100°                                          27.18
5          O1-C2-C3-C4 162°; O1-C2-C9-C10 -9°; C11-C12-S13-O14 -173°; C12-S13-N16-C17 116°; S13-N16-C17-N18 58°; C2 on C9 axial; S13 on C12 equatorial       28.65

**COC(=O)/C(CS)=N/O**

conformer  shape                                                                                     energy above the lowest (kJ/mol)
1          C1-O2-C3-O4 1°; O2-C3-C5-C6 -172°; C3-C5-C6-S7 96°; C5-C6-S7-H15 66°; C5-N8-O9-H16 -179°  0.00
2          C1-O2-C3-O4 0°; O2-C3-C5-C6 179°; C3-C5-C6-S7 -78°; C5-C6-S7-H15 70°; C5-N8-O9-H16 180°   0.29
3          C1-O2-C3-O4 -1°; O2-C3-C5-C6 -6°; C3-C5-C6-S7 -89°; C5-C6-S7-H15 -65°; C5-N8-O9-H16 179°  6.89

**COC(=O)/C(CS)=N\O**

conformer  shape                                                                                     energy above the lowest (kJ/mol)
1          C1-O2-C3-O4 1°; O2-C3-C5-C6 -123°; C3-C5-C6-S7 65°; C5-C6-S7-H15 62°; C5-N8-O9-H16 178°   0.00
2          C1-O2-C3-O4 1°; O2-C3-C5-C6 -137°; C3-C5-C6-S7 59°; C5-C6-S7-H15 -78°; C5-N8-O9-H16 178°  2.67
3          C1-O2-C3-O4 1°; O2-C3-C5-C6 51°; C3-C5-C6-S7 56°; C5-C6-S7-H15 60°; C5-N8-O9-H16 179°     3.13

**c1coc([C@@H]2CC[C@H]2c2ccco2)c1**

conformer  shape                                energy above the lowest (kJ/mol)
1          O3-C4-C5-C6 51°; C7-C8-C9-C10 -130°  0.00
2          O3-C4-C5-C6 49°; C7-C8-C9-C10 -132°  0.02
3          O3-C4-C5-C6 49°; C7-C8-C9-C10 108°   4.39
4          O3-C4-C5-C6 -72°; C7-C8-C9-C10 107°  6.79

**FC(F)(F)CC#CCCc1ccccc1**

conformer  shape                                                    energy above the lowest (kJ/mol)
1          F1-C2-C5-C6 -59°; C7-C8-C9-C10 -64°; C8-C9-C10-C11 91°   0.00
2          F1-C2-C5-C6 59°; C7-C8-C9-C10 -62°; C8-C9-C10-C11 93°    0.55
3          F1-C2-C5-C6 61°; C7-C8-C9-C10 -62°; C8-C9-C10-C11 96°    2.00
4          F1-C2-C5-C6 61°; C7-C8-C9-C10 -180°; C8-C9-C10-C11 -90°  2.58
5          F1-C2-C5-C6 180°; C7-C8-C9-C10 61°; C8-C9-C10-C11 79°    3.21